## Deprotonation enthalpies (computed, isolated molecules, 298.15 K, machine-learned potential, ±0.6 kcal/mol)

### O=C(Nc1cccnc1)NC1CC2CCCCC2O1

ion formed	atom	deprotonation enthalpy (kcal/mol)
O=C([N-]c1cccnc1)NC1CC2CCCCC2O1	N	344.6
O=C([N-]C1CC2CCCCC2O1)Nc1cccnc1	N	348.1

### O=CCOC(=O)C(O)Br

ion formed	atom	deprotonation enthalpy (kcal/mol)
O=C[CH-]OC(=O)C(O)Br	C	344.0
O=CCOC(=O)[C-](O)Br	C	357.2